Bonds broken and formed, computed (isolated molecules, 298.15 K, bond dissociation enthalpies in kJ/mol, machine-learned potential, ±2 kJ/mol)

CC(=O)CC(=O)NCS + CCl (chloromethane) → CC(=O)CC(=O)N(C)CS + Cl (hydrogen chloride): ΔH -2 kJ/mol
  broken: N-H in CC(=O)CC(=O)NCS 463, C-Cl in CCl (chloromethane) 350
  formed: N-C in CC(=O)CC(=O)N(C)CS 384, H-Cl in Cl (hydrogen chloride) 431

CCC=CCOC + Br (hydrogen bromide) → CCC=CCBr + CO (methanol): ΔH -15 kJ/mol
  broken: C-O in CCC=CCOC 295, Br-H in Br (hydrogen bromide) 365
  formed: C-Br in CCC=CCBr 237, O-H in CO (methanol) 438